Bonds broken and formed (computed, gas phase, 298.15 K, bond dissociation enthalpies in kcal/mol, ±0.5 kcal/mol):

[N-]=[N+]=CCCCCCl + CCl → CCCCCC=[N+]=[N-] + ClCl: ΔH 21.5 kcal/mol
  broken: C-Cl in [N-]=[N+]=CCCCCCl 84.9, C-Cl in CCl 83.6
  formed: C-C in CCCCCC=[N+]=[N-] 89.2, Cl-Cl in ClCl 57.8

C=C(C)C=CC(C)=O + BrBr → C=C(Br)C=CC(C)=O + CBr: ΔH -2.1 kcal/mol
  broken: C-C in C=C(C)C=CC(C)=O 90.1, Br-Br in BrBr 46.0
  formed: C-Br in C=C(Br)C=CC(C)=O 68.0, C-Br in CBr 70.2

C=C(C)C(=C)C + Cl → C=C(C)C(=C)Cl + C: ΔH 4.5 kcal/mol
  broken: C-C in C=C(C)C(=C)C 93.2, Cl-H in Cl 103.0
  formed: C-Cl in C=C(C)C(=C)Cl 87.0, C-H in C 104.7